# Isomers (computed, isolated molecules, 298.15 K, machine-learned potential, ±1 kJ/mol)

## C8H14F3NO

isomer: ΔH relative to the lowest isomer listed (kJ/mol)
- CCC(F)(F)[C@]1(F)[C@H](OC)[C@@]1(C)N: 7.3
- CCC(F)(F)[C@]1(F)[C@H](OC)[C@]1(C)N: 2.8
- CCC(F)(F)[C@]1(F)[C@@H](OC)[C@]1(C)N: 2.6
- CCC(F)(F)[C@]1(F)[C@@H](OC)[C@@]1(C)N: 0.0

## C9H13NO4

- CC(=O)O[C@H]1CCC(=O)[C@H](C(N)=O)C1: 2.7
- CC(=O)O[C@H]1CCC(=O)[C@@H](C(N)=O)C1: 0.0

## C14H20N6O2S2

- N#C[C@H]1C[C@@H]2[C@H](S)[C@@H](CS(N)(=O)=O)C[C@H](/C=C\n3ncnn3)[C@@H]2C1: 28.2
- N#C[C@H]1C[C@H]2[C@H](C1)[C@H](S)[C@@H](CS(N)(=O)=O)C[C@@H]2/C=C\n1ncnn1: 15.2
- N#C[C@H]1C[C@@H]2[C@H](S)[C@@H](CS(N)(=O)=O)C[C@H](/C=C/n3ncnn3)[C@@H]2C1: 12.8
- N#C[C@H]1C[C@H]2[C@H](S)[C@@H](CS(N)(=O)=O)C[C@@H](/C=C\n3ncnn3)[C@H]2C1: 0.0